A distorted molecule, calculated positions (Å) and forces (eV/Å, ±0.009). Atoms in the order of the SMILES, hydrogens last

## CC(=O)/N=C\S

Energy above the relaxed shape: 0.228 eV

atom x y z Fx Fy Fz
C1 -1.454 0.557 1.359 1.713 1.082 -1.428
C2 -0.427 -0.179 0.476 -0.736 1.804 1.183
O3 -0.133 -1.321 0.660 0.330 -1.849 0.056
N4 0.197 0.639 -0.469 0.260 0.128 -0.754
C5 1.100 0.092 -1.218 -0.394 2.422 -0.711
S6 1.682 -1.480 -1.213 -0.226 -1.869 1.015
H7 -1.854 -0.134 2.058 -0.467 -0.329 0.567
H8 -2.187 0.995 0.668 -0.030 -0.095 0.477
H9 -0.893 1.412 1.844 -0.765 -0.955 -0.389
H10 1.548 0.758 -2.002 -0.376 -0.636 0.862
H11 2.551 -1.280 -2.162 0.692 0.297 -0.876